# Isomers, computed (gas phase, 298.15 K, ±1 kJ/mol)

## C7H14BN3O3

isomer,enthalpy above the lowest of these (kJ/mol)
O/N=C(/B(O)O)N1CC[C@H]2NCC[C@H]21,0
O/N=C(\B(O)O)N1CC[C@H]2NCC[C@H]21,1
O/N=C(\B(O)O)N1CC[C@H]2NCC[C@@H]21,53
O/N=C(/B(O)O)N1CC[C@H]2NCC[C@@H]21,54

## C7H10F3O2P

isomer,enthalpy above the lowest of these (kJ/mol)
CP(C)/C=C/C(=O)COC(F)(F)F,0
CP(C)/C=C\C(=O)COC(F)(F)F,6